Isomers, calculated (gas phase, 298.15 K)

C7H7Br2N (±1.9 kJ/mol):

isomer: relative enthalpy (kJ/mol)
BrCNc1cccc(Br)c1: 0
BrC[C@@H](Br)c1ccncc1: 8
BrC(Br)Cc1ccncc1: 20

C10H13FO3S (±3 kJ/mol):

C[S@@](=O)[C@H](O)[C@@H](O)Cc1ccc(F)cc1: 0
C[S@@](=O)C[C@@H](O)[C@@H](O)c1ccc(F)cc1: 2
CO[C@@](O)(Cc1ccc(F)cc1)[S@@](C)=O: 28

C5H9NO4 (±1.9 kJ/mol):

NC(=O)C[C@@H](O)CC(=O)O: 0
NC(CC(=O)O)CC(=O)O: 3
COC(=O)C[C@@H](O)C(N)=O: 44
O=C(O)CC/C(CO)=N\O: 225
CO/C(CCC(=O)O)=N/O: 243
CC(=O)O/C(CCO)=N\O: 262
COC(=O)C/C(CO)=N/O: 271
CO/C(COC(C)=O)=N/O: 290
CC(=O)OC[C@@H](C)[N+](=O)[O-]: 335
CC(=O)OC[C@@H](C)ON=O: 337
COC(=O)C[C@@H](C)[N+](=O)[O-]: 344
COC(=O)[C@@H](C)C[N+](=O)[O-]: 355

C8H15F2NO2 (±1 kJ/mol):

CO[C@@H]1CCCC[C@@]1(NO)C(F)F: 0
CO[C@@H]1CCCC[C@]1(NO)C(F)F: 6

C13H10F3N (±3 kJ/mol):

FC(F)(F)c1ccc2ccc(C3CC3)cc2n1: 0
N#CC/C=C/C=C/c1ccc(C(F)(F)F)cc1: 39

C8H10ClF3O (±2 kJ/mol):

FC(F)(F)O[C@@H]1CCC=C[C@H]1CCl: 0
C=C[C@@H](CCl)OC/C=C/C(F)(F)F: 140